**Computed electron affinities of radicals (gas phase, 298.15 K, machine-learned potential, ±2 kJ/mol)**

radical: anion; electron affinity (kJ/mol)
[NH]CCNC(=O)CCN: [NH-]CCNC(=O)CCN; 132
[NH]CCNC(=O)CCc1ccccc1: [NH-]CCNC(=O)CCc1ccccc1; 142
[NH]CCNC(=O)CC1CO1: [NH-]CCNC(=O)CC1CO1; 147
NC[CH]C(=O)NCCN: NC[CH-]C(=O)NCCN; 155
NCCNC(=O)[CH]Cc1ccccc1: NCCNC(=O)[CH-]Cc1ccccc1; 164
NCC[N]C(=O)CCN: NCC[N-]C(=O)CCN; 286
NCC[N]C(=O)CCc1ccccc1: NCC[N-]C(=O)CCc1ccccc1; 288
NCCNC(=O)[CH]C=O: NCCNC(=O)[CH-]C=O; 291
NCC[N]C(=O)CC1CO1: NCC[N-]C(=O)CC1CO1; 292
NCC[N]C(=O)CC=O: NCC[N-]C(=O)CC=O; 306